# Calculated conformers (gas phase, atoms numbered as in the SMILES, hydrogens last, ±0.4 kJ/mol)

## CSc1cncc([N+](=O)[O-])c1

| conformer | shape | ΔE (kJ/mol) |
| --- | --- | --- |
| 1 | C1-S2-C3-C4 180°; C6-C7-N8-O9 -179° | 0.00 |
| 2 | C1-S2-C3-C4 -1°; C6-C7-N8-O9 179° | 2.17 |

## Cc1cncc(C(=O)O)c1

| conformer | shape | ΔE (kJ/mol) |
| --- | --- | --- |
| 1 | C5-C6-C7-O8 180°; C6-C7-O9-H16 180° | 0.00 |
| 2 | C5-C6-C7-O8 0°; C6-C7-O9-H16 -180° | 1.40 |
| 3 | C5-C6-C7-O8 -163°; C6-C7-O9-H16 6° | 24.69 |

## Cc1cncc(CN)c1

| conformer | shape | ΔE (kJ/mol) |
| --- | --- | --- |
| 1 | C5-C6-C7-N8 133°; C6-C7-N8-H17 178° | 0.00 |
| 2 | C5-C6-C7-N8 -96°; C6-C7-N8-H17 -59° | 1.74 |
| 3 | C5-C6-C7-N8 51°; C6-C7-N8-H17 64° | 2.77 |

## Cc1cncc(CO)c1

| conformer | shape | ΔE (kJ/mol) |
| --- | --- | --- |
| 1 | C5-C6-C7-O8 -125°; C6-C7-O8-H17 57° | 0.00 |
| 2 | C5-C6-C7-O8 -160°; C6-C7-O8-H17 -177° | 3.16 |
| 3 | C5-C6-C7-O8 -28°; C6-C7-O8-H17 171° | 6.48 |

## Cc1cncc(Cc2ccccc2)c1

| conformer | shape | ΔE (kJ/mol) |
| --- | --- | --- |
| 1 | C5-C6-C7-C8 133°; C6-C7-C8-C9 -63° | 0.00 |
| 2 | C5-C6-C7-C8 -64°; C6-C7-C8-C9 -65° | 2.42 |

## Fc1cncc(Cc2ccccc2)c1

| conformer | shape | ΔE (kJ/mol) |
| --- | --- | --- |
| 1 | C5-C6-C7-C8 -129°; C6-C7-C8-C9 -118° | 0.00 |
| 2 | C5-C6-C7-C8 49°; C6-C7-C8-C9 -115° | 2.56 |
| 3 | C5-C6-C7-C8 -66°; C6-C7-C8-C9 -69° | 2.59 |